# Computed geometry and vibrations (gas phase, Å, at the energy minimum)

## C=C[C@H]1CCC[C@H](C(=O)N=[N+]=[N-])C1, C9H13N3O

Harmonic vibrations (cm^-1): 30, 58, 87, 116, 131, 149, 200, 238, 287, 291, 343, 395, 436, 462, 511, 516, 566, 587, 690, 721, 782, 805, 839, 878, 898, 914, 933, 937, 977, 1014, 1027, 1041, 1074, 1086, 1106, 1122, 1153, 1182, 1209, 1218, 1263, 1300, 1309, 1331, 1335, 1344, 1372, 1381, 1385, 1396, 1416, 1456, 1490, 1492, 1497, 1511, 1689, 1768, 2208, 3009, 3021, 3028, 3032, 3051, 3064, 3074, 3084, 3091, 3095, 3129, 3152, 3237
Zero-point energy: 568.3 kJ/mol
Entropy at 298.15 K (vibrations below 60 cm^-1 counted as 60): 461.2 J/(mol K)
Rotational constants (GHz): 1.625, 0.434, 0.402

26
C9H13N3O
H 0.62 -1.51 1.18
H 0.09 0.21 2.75
C 0.37 -0.41 -0.63
H -1.37 -0.68 -1.89
H -3.03 -0.06 -0.14
H 1.80 -0.24 0.98
H -1.29 -1.78 -0.52
H 1.27 3.54 0.84
C 0.14 1.91 1.52
C -1.61 0.12 1.47
N 2.35 -2.55 -4.22
H -1.81 -0.89 1.84
C 1.16 2.47 0.88
N 1.16 -1.04 -2.83
H -2.23 0.80 2.06
H -1.85 1.22 -0.36
H -0.59 2.56 1.99
C -1.12 -0.75 -0.83
O 1.82 -2.31 -1.01
N 1.80 -1.86 -3.53
H 0.54 0.59 -1.03
C 0.75 -0.48 0.84
C -1.98 0.19 -0.00
C 1.20 -1.37 -1.44
C -0.13 0.44 1.70
H 1.93 1.88 0.39

## CP(C)c1cc(-c2ccccc2)[nH]n1, C11H13N2P

Harmonic vibrations (cm^-1): 12, 40, 74, 88, 128, 170, 202, 204, 236, 263, 281, 340, 372, 408, 445, 484, 516, 563, 626, 691, 693, 696, 704, 706, 726, 775, 827, 835, 857, 894, 921, 930, 973, 977, 988, 989, 1007, 1017, 1050, 1079, 1101, 1170, 1175, 1188, 1202, 1285, 1312, 1320, 1326, 1355, 1392, 1418, 1449, 1463, 1471, 1475, 1484, 1494, 1524, 1604, 1630, 1661, 3033, 3035, 3125, 3125, 3131, 3132, 3174, 3185, 3193, 3201, 3212, 3264, 3663
Zero-point energy: 572.8 kJ/mol
Entropy at 298.15 K (vibrations below 60 cm^-1 counted as 60): 484.6 J/(mol K)
Rotational constants (GHz): 2.108, 0.255, 0.243

27
C11H13N2P
H -1.29 1.51 -3.73
N 0.79 -0.36 -0.89
H 0.06 -0.08 2.99
C -2.11 1.95 -3.18
C 0.71 -2.00 3.68
H 0.59 -1.74 4.73
H 1.66 -4.56 1.69
C -0.14 3.69 -2.23
H -2.57 2.74 -3.77
C 1.17 -3.26 3.32
H 0.52 3.10 -2.86
C 0.40 -1.06 2.71
H 1.07 -2.93 -0.04
C 0.54 -1.38 1.35
H -1.39 0.93 1.10
H 1.55 -0.94 -1.21
C -0.59 1.25 -0.95
P -1.53 2.67 -1.59
H 1.42 -3.99 4.09
N 0.34 0.62 -1.68
H 0.42 4.09 -1.39
H -2.86 1.19 -2.98
C -0.71 0.65 0.32
C 1.31 -3.58 1.98
H -0.55 4.52 -2.80
C 0.20 -0.39 0.33
C 0.99 -2.65 1.00

## N#C[C@H]1CNC1=O, C4H4N2O

Harmonic vibrations (cm^-1): 97, 136, 198, 386, 406, 507, 543, 692, 748, 842, 914, 999, 1068, 1088, 1160, 1178, 1191, 1309, 1331, 1407, 1536, 1882, 2298, 3080, 3123, 3142, 3637
Zero-point energy: 208.7 kJ/mol
Entropy at 298.15 K (vibrations below 60 cm^-1 counted as 60): 334.1 J/(mol K)
Rotational constants (GHz): 4.692, 2.345, 1.713

11
C4H4N2O
N -1.27 0.20 -0.51
H 0.22 1.74 -0.30
C -0.32 0.99 0.28
O -0.80 -2.08 -0.84
H -0.74 1.43 1.18
N 2.91 -0.35 -0.41
H 0.43 -0.70 1.53
H -2.10 0.45 -1.03
C -0.61 -0.99 -0.41
C 0.47 -0.33 0.51
C 1.83 -0.36 0.00